## Heats of reaction (calculated, gas phase, 298.15 K, ±3 kJ/mol)

{"reaction": "O=COB(O)N(CO)Cc1ncno1 + chlorine, ClCl = O=COB(O)N(Cc1ncno1)C(O)Cl + hydrogen chloride, Cl", "reaction_enthalpy_kj_per_mol": -79, "delta_g_kj_per_mol": -83}
{"reaction": "O=COB(O)N(CO)Cc1ncno1 + chlorine, ClCl = O=COB(O)N(CO)C(Cl)c1ncno1 + hydrogen chloride, Cl", "reaction_enthalpy_kj_per_mol": -94, "delta_g_kj_per_mol": -92}
{"reaction": "OCc1cc(C(F)(F)F)n[nH]1 + methane, C = Cc1cc(CO)[nH]n1 + fluoroform, FC(F)F", "reaction_enthalpy_kj_per_mol": 11, "delta_g_kj_per_mol": 2}
{"reaction": "OCc1cc(C(F)(F)F)n[nH]1 + chlorine, ClCl = OC(Cl)c1cc(C(F)(F)F)n[nH]1 + hydrogen chloride, Cl", "reaction_enthalpy_kj_per_mol": -131, "delta_g_kj_per_mol": -127}
{"reaction": "CC(=O)Nc1ccc(C(N)=O)cc1 + water, O = acetic acid, CC(=O)O + NC(=O)c1ccc(N)cc1", "reaction_enthalpy_kj_per_mol": 4, "delta_g_kj_per_mol": -2}
{"reaction": "CC(=O)Nc1ccc(C(N)=O)cc1 + chlorine, ClCl = NC(=O)c1ccc(NC(=O)CCl)cc1 + hydrogen chloride, Cl", "reaction_enthalpy_kj_per_mol": -112, "delta_g_kj_per_mol": -107}
{"reaction": "CCCC=CO + hydrogen bromide, Br = CCCC(Br)CO", "reaction_enthalpy_kj_per_mol": -65, "delta_g_kj_per_mol": -21}
{"reaction": "CCCC=CO + methane, C = ethane, CC + CCC=CO", "reaction_enthalpy_kj_per_mol": 13, "delta_g_kj_per_mol": 9}
{"reaction": "CC(=O)CC1C=CC1 + hydrogen bromide, Br = CC(=O)CC1CC(Br)C1", "reaction_enthalpy_kj_per_mol": -94, "delta_g_kj_per_mol": -49}
{"reaction": "CC(=O)CC1C=CC1 + methanol, CO = COC(C)(O)CC1C=CC1", "reaction_enthalpy_kj_per_mol": -34, "delta_g_kj_per_mol": 25}
{"reaction": "NC(=O)CC#CCC(F)(F)F + hydrogen, [H][H] = NC(=O)CC=CCC(F)(F)F", "reaction_enthalpy_kj_per_mol": -170, "delta_g_kj_per_mol": -132}
{"reaction": "NC(=O)CC#CCC(F)(F)F + methane, C = CC#CCC(N)=O + CC(F)(F)F", "reaction_enthalpy_kj_per_mol": -5, "delta_g_kj_per_mol": -15}